**Calculated bond lengths and angles (gas phase, atoms numbered as in the SMILES, hydrogens last)**

**CC(=O)C/C=C/C=C\C=C/C(F)F**

bond	length (Å)
C1-C2	1.506
C2=O3	1.209
C2-C4	1.521
C4-C5	1.491
C5=C6	1.341
C6-C7	1.449
C7=C8	1.351
C8-C9	1.451
C9=C10	1.342
C10-C11	1.485
C11-F12	1.363
C11-F13	1.363
C1-H14	1.091
C1-H15	1.090
C1-H16	1.085
C4-H17	1.097
C4-H18	1.092
C5-H19	1.083
C6-H20	1.084
C7-H21	1.084
C8-H22	1.081
C9-H23	1.082
C10-H24	1.082
C11-H25	1.086

angle	value (degrees)
C1-C2-O3	122.2
C1-C2-C4	115.9
O3-C2-C4	121.8
C2-C4-C5	113.3
C4-C5-C6	123.8
C5-C6-C7	122.3
C6-C7-C8	126.8
C7-C8-C9	124.9
C8-C9-C10	126.6
C9-C10-C11	125.5
C10-C11-F12	109.8
C10-C11-F13	109.7
F12-C11-F13	106.3

**CC(=O)CC#CCCC(=O)O**

bond	length (Å)
C1-C2	1.502
C2=O3	1.209
C2-C4	1.529
C4-C5	1.459
C5#C6	1.206
C6-C7	1.462
C7-C8	1.525
C8-C9	1.504
C9=O10	1.203
C9-O11	1.347
C1-H12	1.090
C1-H13	1.085
C1-H14	1.091
C4-H15	1.088
C4-H16	1.094
C7-H17	1.090
C7-H18	1.090
C8-H19	1.091
C8-H20	1.089
O11-H21	0.966

angle	value (degrees)
C1-C2-O3	122.9
C1-C2-C4	117.1
O3-C2-C4	119.9
C2-C4-C5	112.7
C4-C5-C6	175.5
C5-C6-C7	176.8
C6-C7-C8	111.6
C7-C8-C9	112.2
C8-C9-O10	125.8
C8-C9-O11	111.4
O10-C9-O11	122.7

**C(=N/[C@H]1CC[C@@H]2CC[C@H]21)/c1nnno1**

bond	length (Å)
C1=N2	1.270
N2-C3	1.453
C3-C4	1.582
C4-C5	1.570
C5-C6	1.516
C6-C7	1.550
C7-C8	1.567
C8-C9	1.547
C1-C10	1.474
C10:N11	1.301
N11:N12	1.378
N12:N13	1.249
N13:O14	1.414
C9-C3	1.516
O14:C10	1.331
C9-C6	1.507
C1-H15	1.085
C3-H16	1.089
C4-H17	1.089
C4-H18	1.088
C5-H19	1.088
C5-H20	1.090
C6-H21	1.094
C7-H22	1.090
C7-H23	1.087
C8-H24	1.087
C8-H25	1.088
C9-H26	1.096

angle	value (degrees)
N2-C1-C10	128.0
C1-N2-C3	121.4
N2-C3-C4	110.2
N2-C3-C9	110.3
C4-C3-C9	99.4
C3-C4-C5	108.7
C4-C5-C6	100.2
C5-C6-C7	138.7
C5-C6-C9	102.8
C7-C6-C9	87.4
C6-C7-C8	85.8
C7-C8-C9	85.4
C8-C9-C3	139.1
C8-C9-C6	88.0